Calculated dissociation curves (isolated molecules, molecules kept rigid in the shapes that they have in contact, zero with the same shapes far apart, machine-learned potential, ±0.004 eV)

CS and N#N, S···N:

distance (Å)  energy (eV)
3.05          -0.015
3.25          -0.037
3.45          -0.041
3.65          -0.039
3.85          -0.034
4.15          -0.025
4.45          -0.018
4.95          -0.011
5.45          -0.006
6.45          -0.003
7.45          -0.001
9.45          0.000

CN(C)C and [H][H], N···H:

distance (Å)  energy (eV)
2.19          -0.019
2.39          -0.047
2.59          -0.053
2.79          -0.050
2.99          -0.043
3.29          -0.032
3.59          -0.023
4.09          -0.013
4.59          -0.007
5.59          -0.003
6.59          -0.001
8.59          0.000